## Reaction energies, computed (isolated molecules, 298.15 K, ±2 kJ/mol)

reaction: type, reaction enthalpy (kJ/mol), Gibbs energy of reaction (kJ/mol)
CC(=S)C(C)(C)C + ClCl = CC(=S)C(C)(C)CCl + Cl: chlorination of a saturated carbon, -118.7, -115.4
CC(=S)C(C)(C)C + C = CC + CC(C)(C)C=S: exchange of groups with methane, 24.0, 18.9
CC(=S)C(C)(C)C + ClCl = CC(C)(C)C(=S)CCl + Cl: chlorination of a saturated carbon, -103.2, -100.1
CC(=S)C(C)(C)C + C = CC(C)=S + CC(C)C: exchange of groups with methane, 11.1, 2.4
CC(=S)C(C)C + C = CC(C)=S + CCC: exchange of groups with methane, 14.2, 6.7
CC(=S)C(C)C + ClCl = CC(=S)C(C)CCl + Cl: chlorination of a saturated carbon, -121.2, -118.7
CC(=S)C(C)C + ClCl = CC(C)C(=S)CCl + Cl: chlorination of a saturated carbon, -109.0, -107.1
CC(=S)C(F)(F)F + ClCl = FC(F)(F)C(=S)CCl + Cl: chlorination of a saturated carbon, -92.9, -90.1
CC(=S)C(F)(F)F + C = CC(F)(F)F + CC=S: exchange of groups with methane, -13.1, -18.3
CC(=S)C(F)F + C = CC + FC(F)C=S: exchange of groups with methane, 39.0, 35.7
CC(=S)C(F)F + ClCl = CC(=S)C(F)(F)Cl + Cl: chlorination of a saturated carbon, -114.8, -110.4
CC(=S)C(F)F + ClCl = FC(F)C(=S)CCl + Cl: chlorination of a saturated carbon, -92.6, -90.3
CC(=S)C1CC1 + ClCl = CC(=S)C1(Cl)CC1 + Cl: chlorination of a saturated carbon, -112.5, -107.9
CC(=S)C1CC1 + [H][H] = CC(=S)C(C)C: opening of the three-membered ring with hydrogen, -140.8, -107.5
CC(=S)C1CC1 + [H][H] = CCCC(C)=S: opening of the three-membered ring with hydrogen, -136.2, -105.5
CC(=S)C1CC1 + ClCl = S=C(CCl)C1CC1 + Cl: chlorination of a saturated carbon, -107.9, -106.2
CC(=S)C=O + C#N = CC(=S)C(O)C#N: addition of hydrogen cyanide to the carbonyl group, -55.7, -9.0
CC(=S)C=O + O = CC(=S)C(O)O: hydration of the carbonyl group, -30.2, 17.3
CC(=S)C=O + CN = CN=CC(C)=S + O: imine formation with methylamine, -33.4, -27.4
CC(=S)C=O + CO = COC(O)C(C)=S: addition of methanol to the carbonyl group, -51.1, 2.7
CC(=S)CCO = CC(=S)CC=O + [H][H]: loss of hydrogen from the alcohol, 77.2, 38.4
CC(=S)CCO + ClCl = CC(=S)CC(O)Cl + Cl: chlorination of a saturated carbon, -145.6, -141.0
CC(=S)CCO = C=CC(C)=S + O: loss of water, 24.7, -21.2
CC(=S)CCO + ClCl = CC(=S)C(Cl)CO + Cl: chlorination of a saturated carbon, -123.9, -120.9
CC(=S)CO + C = CC + OCC=S: exchange of groups with methane, 19.1, 19.2
CC(=S)CO + ClCl = OCC(=S)CCl + Cl: chlorination of a saturated carbon, -112.1, -107.4
CC(=S)CO + ClCl = CC(=S)C(O)Cl + Cl: chlorination of a saturated carbon, -148.7, -144.1
CC(=S)CO = CC(=S)C=O + [H][H]: loss of hydrogen from the alcohol, 69.3, 34.1